Computed reaction enthalpies from bond strengths (isolated molecules, 298.15 K, bond dissociation enthalpies in kJ/mol, ±1.8 kJ/mol)

C=NCC(=O)O + N (ammonia) → C=NCC(N)=O + O (water): ΔH -16.4 kJ/mol
  broken: C-O in C=NCC(=O)O 459.6, N-H in N (ammonia) 448.6
  formed: C-N in C=NCC(N)=O 428.2, O-H in O (water) 496.4